# Calculated geometry (isolated molecules, Å, at the energy minimum)

26
C7H15N3O
H 1.584 0.252 2.627
C 1.780 -0.219 -0.699
N -0.495 -0.512 0.085
H 0.196 1.190 -1.001
H -2.054 1.625 0.044
C -2.300 -1.535 -1.019
H -1.911 -1.415 -2.040
C 1.287 -0.238 1.701
H 1.936 -1.298 -0.766
H -0.325 1.148 1.406
N -1.908 -0.459 -0.129
H -0.823 -0.402 2.120
O 3.826 1.612 -0.050
C 3.124 1.140 0.822
H -2.092 1.054 -1.639
H -3.485 0.806 -0.576
H -1.942 -2.476 -0.613
H 0.024 -0.315 -1.929
C -0.170 0.058 1.382
H -3.387 -1.557 -1.076
C -2.398 0.826 -0.610
H 2.432 0.286 -1.406
N 2.136 0.235 0.630
H 3.235 1.412 1.883
C 0.318 0.098 -0.965
H 1.413 -1.317 1.818
SMILES: CN(C)N1CCN(C=O)CC1

24
C6H14ClN3
H -2.408 0.421 -0.728
C 2.218 -0.901 -0.301
C -1.549 1.025 -1.042
H -0.994 2.509 1.889
H -1.983 1.064 1.570
H 1.345 -3.291 0.296
C -0.290 0.179 -1.040
H 3.018 -1.567 0.016
N -1.331 2.151 -0.132
C -1.124 1.653 1.230
H 2.101 -1.001 -1.388
C 0.549 -2.576 0.092
N 1.017 -1.250 0.445
H -0.318 -2.819 0.700
H 0.288 0.378 2.225
H -1.737 1.424 -2.037
H 0.991 1.414 0.965
H 0.544 0.790 -1.410
H -0.427 -0.665 -1.715
H 0.277 -2.668 -0.969
Cl -2.770 3.138 -0.136
N -0.058 -0.318 0.312
C 0.125 0.790 1.232
H 2.517 0.120 -0.072
SMILES: CN(C)N1CCN(Cl)CC1

24
C6H14FN3
C -1.945 0.507 -0.736
C 1.889 0.926 1.164
H -1.884 0.042 -1.725
N 1.654 -0.046 0.105
N -2.480 -0.426 0.245
H 0.366 -2.120 0.742
H -2.606 1.370 -0.776
H -0.657 1.415 0.714
H 1.301 0.670 2.043
F -3.738 -0.843 -0.303
C -0.562 0.912 -0.257
H 1.654 1.958 0.869
H -0.132 1.616 -0.969
C 2.349 0.327 -1.112
C -1.673 -1.637 0.272
H 2.012 1.290 -1.522
H -0.341 -0.854 1.764
H 2.195 -0.447 -1.858
C -0.280 -1.247 0.739
N 0.277 -0.280 -0.192
H -2.131 -2.332 0.971
H 3.412 0.410 -0.892
H -1.622 -2.092 -0.722
H 2.941 0.882 1.436
SMILES: CN(C)N1CCN(F)CC1

20
C6H11N3
H -0.563 -1.527 -2.688
H 1.489 1.538 0.213
H 0.595 -1.680 1.866
H -1.951 -0.639 -2.024
C 0.461 1.427 0.573
C 0.727 -0.954 1.067
C -0.446 1.052 -0.579
H -0.756 0.193 -3.041
H -0.355 1.802 -1.365
N -0.065 -0.241 -1.123
N 1.348 0.944 3.828
H -1.227 -1.338 0.269
C 0.922 0.680 2.780
H 1.769 -0.976 0.732
C -0.190 -1.264 -0.096
N 0.386 0.373 1.591
H 0.089 -2.226 -0.526
H 0.140 2.362 1.027
H -1.492 1.045 -0.230
C -0.881 -0.571 -2.276
SMILES: CN1CCN(C#N)CC1